Bond dissociation enthalpies, computed (isolated molecules, 298.15 K, some bonds left out, from a machine-learned potential, ±0.5 kcal/mol):

CC(C)(C)C1CSCS1:

bond,radicals formed,bond dissociation enthalpy (kcal/mol)
C-C,C[C](C)C + [CH]1CSCS1,77.7
C-C,[CH3] + C[C](C)C1CSCS1,85.3
C-H,CC(C)(C)C1CS[CH]S1 + [H],86.8
C-H,CC(C)(C)C1[CH]SCS1 + [H],90.0
C-H,CC(C)(C)[C]1CSCS1 + [H],90.5
C-H,[CH2]C(C)(C)C1CSCS1 + [H],102.1

CCc1cocc1O:

bond,radicals formed,bond dissociation enthalpy (kcal/mol)
C-C,[CH3] + [CH2]c1cocc1O,78.6
O-H,CCc1cocc1[O] + [H],79.6
C-H,C[CH]c1cocc1O + [H],88.4
C-H,[CH2]Cc1cocc1O + [H],101.0
C-C,[CH2]C + Oc1[c]coc1,110.2
C-O,CCc1[c]coc1 + [OH],113.2
C-H,CCc1[c]occ1O + [H],119.5
C-H,CCc1co[c]c1O + [H],120.4

Fc1ccnnc1:

bond,radicals formed,bond dissociation enthalpy (kcal/mol)
C-H,Fc1c[c]nnc1 + [H],109.3
C-H,Fc1[c]nncc1 + [H],109.5
C-H,Fc1[c]cnnc1 + [H],114.1
C-F,[F] + [c]1ccnnc1,123.9

N#CCC=CB(O)O:

bond,radicals formed,bond dissociation enthalpy (kcal/mol)
C-H,N#C[CH]C=CB(O)O + [H],80.9
C-C,[CH2]C#N + [CH]=CB(O)O,92.4
C-C,[C]#N + [CH2]C=CB(O)O,104.8
C-H,N#CCC=[C]B(O)O + [H],105.7
C-H,N#CC[C]=CB(O)O + [H],109.4
O-H,N#CCC=CB([O])O + [H],117.0
C-B,[CH]=CCC#N + O[B]O,117.8
B-O,N#CCC=C[B]O + [OH],149.5

CC(N=O)C1CC1:

bond,radicals formed,bond dissociation enthalpy (kcal/mol)
C-N,C[CH]C1CC1 + [N]=O,38.7
C-C,[CH3] + O=N[CH]C1CC1,59.6
C-H,C[C](N=O)C1CC1 + [H],67.9
C-C,C[CH]N=O + [CH]1CC1,68.5
C-H,CC(N=O)[C]1CC1 + [H],104.7
C-H,CC(N=O)C1[CH]C1 + [H],109.3

C#CCCOS(C)(=O)=O:

bond,radicals formed,bond dissociation enthalpy (kcal/mol)
C-S,C#CCCO[S](=O)=O + [CH3],78.3
C-C,C#C[CH2] + [CH2]OS(C)(=O)=O,78.9
O-S,C#CCC[O] + C[S](=O)=O,80.5
C-O,C#CC[CH2] + CS([O])(=O)=O,88.2
C-H,C#C[CH]COS(C)(=O)=O + [H],90.5
C-H,C#CC[CH]OS(C)(=O)=O + [H],99.2
C-H,C#CCCOS([CH2])(=O)=O + [H],105.2
C-C,[C]#C + [CH2]COS(C)(=O)=O,125.3
C-H,[C]#CCCOS(C)(=O)=O + [H],133.5

Brc1nc[nH]n1:

bond,radicals formed,bond dissociation enthalpy (kcal/mol)
C-Br,[Br] + [c]1nc[nH]n1,84.8
N-H,BrC1=N[N]C=N1 + [H],105.2
C-H,Brc1n[c][nH]n1 + [H],118.8